Conformers, calculated (isolated molecules, atoms numbered as in the SMILES, hydrogens last, machine-learned potential, ±0.4 kJ/mol):

CN(C)COO

| conformer | shape | ΔE (kJ/mol) |
| --- | --- | --- |
| 1 | C1-N2-C4-O5 161°; N2-C4-O5-O6 -64°; C4-O5-O6-H15 54°; hydrogen bond O6-H···N2 2.16 Å | 0.0 |
| 2 | C1-N2-C4-O5 -57°; N2-C4-O5-O6 -76°; C4-O5-O6-H15 -122° | 2.9 |
| 3 | C1-N2-C4-O5 -57°; N2-C4-O5-O6 -79°; C4-O5-O6-H15 118° | 5.3 |
| 4 | C1-N2-C4-O5 -66°; N2-C4-O5-O6 175°; C4-O5-O6-H15 114° | 8.2 |
| 5 | C1-N2-C4-O5 170°; N2-C4-O5-O6 -70°; C4-O5-O6-H15 -125° | 13.8 |

C[C@@H](CP(C)C)[C@@H]1CS[C@@H]2OC[C@H](Oc3ccc(O)nn3)[C@@H]2C1

| conformer | shape | ΔE (kJ/mol) |
| --- | --- | --- |
| 1 | C1-C2-C3-P4 -98°; C2-C3-P4-C5 43°; C1-C2-C7-C8 168°; C12-C13-O14-C15 171°; C13-O14-C15-C16 -177°; C2 on C7 equatorial; O11 on C10 axial; C13 on C22 equatorial | 0.0 |
| 2 | C1-C2-C3-P4 -145°; C2-C3-P4-C5 -127°; C1-C2-C7-C8 -55°; C12-C13-O14-C15 173°; C13-O14-C15-C16 176°; C2 on C7 equatorial; O11 on C10 axial; C13 on C22 equatorial | 1.2 |
| 3 | C1-C2-C3-P4 -79°; C2-C3-P4-C5 -79°; C1-C2-C7-C8 -73°; C12-C13-O14-C15 76°; C13-O14-C15-C16 177° | 9.4 |
| 4 | C1-C2-C3-P4 -172°; C2-C3-P4-C5 175°; C1-C2-C7-C8 77°; C12-C13-O14-C15 77°; C13-O14-C15-C16 -177° | 10.5 |
| 5 | C1-C2-C3-P4 -64°; C2-C3-P4-C5 -74°; C1-C2-C7-C8 76°; C12-C13-O14-C15 78°; C13-O14-C15-C16 -178° | 12.3 |

O[C@@H]([C@H]1CC[C@H](C(F)(F)F)CC1)N1CCCCC1

| conformer | shape | ΔE (kJ/mol) |
| --- | --- | --- |
| 1 | H19-O1-C2-C3 168°; O1-C2-C3-C4 174°; C5-C6-C7-F8 58°; O1-C2-N13-C14 -59°; C2 on C3 equatorial; C7 on C6 equatorial; C2 on N13 equatorial | 0.0 |
| 2 | H19-O1-C2-C3 -55°; O1-C2-C3-C4 177°; C5-C6-C7-F8 178°; O1-C2-N13-C14 -63°; C2 on C3 equatorial; C7 on C6 equatorial; C2 on N13 equatorial | 2.4 |
| 3 | H19-O1-C2-C3 -80°; O1-C2-C3-C4 -58°; C5-C6-C7-F8 -63°; O1-C2-N13-C14 64°; C2 on C3 equatorial; C7 on C6 equatorial; C2 on N13 equatorial | 5.7 |
| 4 | H19-O1-C2-C3 169°; O1-C2-C3-C4 -58°; C5-C6-C7-F8 58°; O1-C2-N13-C14 -31°; C2 on C3 equatorial; C7 on C6 equatorial; C2 on N13 equatorial | 17.1 |

CN(C)[C@@H]1CC[C@@H]2N[C@H]3CCCO[C@H]3[C@@]2(S)N(P(C)C)C1

| conformer | shape | ΔE (kJ/mol) |
| --- | --- | --- |
| 1 | C1-N2-C4-C5 63°; C14-C15-S16-H43 58°; C15-N17-P18-C19 -116° | 0.0 |
| 2 | C1-N2-C4-C5 -46°; C14-C15-S16-H43 57°; C15-N17-P18-C19 -118° | 2.9 |
| 3 | C1-N2-C4-C5 54°; C14-C15-S16-H43 -175°; C15-N17-P18-C19 -114°; N8 on C9 axial; C15 on C14 equatorial | 3.1 |
| 4 | C1-N2-C4-C5 -156°; C14-C15-S16-H43 -176°; C15-N17-P18-C19 -112° | 4.4 |
| 5 | C1-N2-C4-C5 -156°; C14-C15-S16-H43 -51°; C15-N17-P18-C19 -114° | 7.6 |